Computed bond dissociation enthalpies (gas phase, 298.15 K, some bonds left out, ±2 kJ/mol):

**CC(C)(C)CC(=O)OO**

bond	radicals formed	bond dissociation enthalpy (kJ/mol)
C-H	[CH2]C(C)(C)CC(=O)OO + [H]	429.7
O-H	CC(C)(C)CC(=O)O[O] + [H]	407.1
C-H	CC(C)(C)[CH]C(=O)OO + [H]	398.3
C-C	[CH3] + C[C](C)CC(=O)OO	365.3
C-C	C[C](C)C + [CH2]C(=O)OO	351.1
C-O	CC(C)(C)C[C]=O + [O]O	345.8
O-O	CC(C)(C)CC([O])=O + [OH]	192.3

**CC(C)CC(=O)OO**

bond	radicals formed	bond dissociation enthalpy (kJ/mol)
C-H	[CH2]C(C)CC(=O)OO + [H]	427.2
C-H	C[C](C)CC(=O)OO + [H]	407.3
O-H	CC(C)CC(=O)O[O] + [H]	405.6
C-H	CC(C)[CH]C(=O)OO + [H]	396.4
C-C	[CH3] + C[CH]CC(=O)OO	374.0
C-C	C[CH]C + [CH2]C(=O)OO	357.4
C-O	CC(C)C[C]=O + [O]O	347.5
O-O	CC(C)CC([O])=O + [OH]	193.5